# Bonds broken and formed, computed (gas phase, 298.15 K, bond dissociation enthalpies in kcal/mol, from a machine-learned potential, ±0.5 kcal/mol)

CSN1CCN(N)CC1 + hydrogen chloride (Cl) -> NCl + CSN1CCNCC1; broken N-N in CSN1CCN(N)CC1 63.4, Cl-H in hydrogen chloride (Cl) 103.0; formed N-Cl in NCl 61.3, N-H in CSN1CCNCC1 95.7; ΔH 166.4 - 157.0 = 9.4 kcal/mol